## Computed geometry (isolated molecules, Å, at the energy minimum)

### CC(C)C[C@H](O)c1ccc(C#N)cc1, C12H15NO

Rotational constants (GHz): 1.890, 0.274, 0.269

29
CC(C)C[C@H](O)c1ccc(C#N)cc1 C12H15NO
C -0.447 3.027 -1.357
C -0.157 2.652 0.091
C 0.965 3.520 0.649
C 0.218 1.179 0.236
C -0.867 0.202 -0.194
O -2.009 0.477 0.606
C -0.392 -1.222 -0.036
C 0.185 -1.891 -1.114
C 0.667 -3.184 -0.973
C 0.568 -3.823 0.264
C 1.058 -5.162 0.418
N 1.453 -6.244 0.542
C -0.012 -3.164 1.350
C -0.486 -1.870 1.196
H -1.313 2.496 -1.752
H -0.650 4.094 -1.444
H 0.412 2.798 -1.993
H -1.059 2.826 0.681
H 1.167 3.281 1.693
H 1.887 3.366 0.085
H 0.708 4.577 0.587
H 0.462 0.963 1.280
H 1.117 0.971 -0.352
H -1.104 0.366 -1.250
H -2.715 -0.115 0.338
H 0.255 -1.396 -2.074
H 1.112 -3.702 -1.809
H -0.086 -3.669 2.302
H -0.940 -1.354 2.031

### CC(C)C[C@H](O)c1ccc(N)cc1, C11H17NO

Rotational constants (GHz): 1.248, 0.451, 0.407

30
CC(C)C[C@H](O)c1ccc(N)cc1 C11H17NO
C 2.417 -2.341 -0.404
C 1.712 -0.995 -0.520
C 2.329 -0.173 -1.646
C 1.769 -0.271 0.822
C 1.000 1.040 0.886
O 1.198 1.532 2.212
C -0.464 0.873 0.571
C -1.295 0.132 1.414
C -2.636 -0.052 1.116
C -3.188 0.499 -0.044
N -4.551 0.361 -0.316
C -2.367 1.249 -0.885
C -1.024 1.430 -0.574
H 3.472 -2.200 -0.161
H 1.973 -2.954 0.380
H 2.362 -2.896 -1.341
H 0.661 -1.178 -0.762
H 3.363 0.087 -1.405
H 1.783 0.752 -1.826
H 2.335 -0.740 -2.577
H 2.811 -0.063 1.083
H 1.370 -0.922 1.605
H 1.425 1.749 0.169
H 0.635 2.302 2.324
H -0.884 -0.298 2.318
H -3.266 -0.625 1.785
H -4.788 0.450 -1.290
H -4.970 -0.461 0.085
H -2.782 1.697 -1.778
H -0.402 2.017 -1.240

### C[C@H](O)C(F)F, C3H6F2O

Rotational constants (GHz): 4.865, 3.145, 2.044

12
C[C@H](O)C(F)F C3H6F2O
C -0.331 -1.177 -0.689
C -0.021 -0.194 0.413
O -1.237 0.132 1.058
C 0.595 1.073 -0.135
F 0.817 1.943 0.892
F 1.800 0.805 -0.697
H -1.027 -0.735 -1.401
H 0.577 -1.467 -1.211
H -0.795 -2.063 -0.263
H 0.698 -0.622 1.119
H -1.041 0.731 1.782
H -0.035 1.574 -0.869

### C[C@H](O)C1CCC1, C6H12O

Rotational constants (GHz): 4.940, 1.818, 1.428

19
C[C@H](O)C1CCC1 C6H12O
C -2.230 -0.603 -0.353
C -1.117 -0.230 0.600
O -1.673 0.680 1.546
C 0.063 0.383 -0.114
C 1.344 0.689 0.700
C 2.170 0.231 -0.522
C 0.921 -0.523 -1.024
H -3.070 -1.029 0.193
H -2.575 0.283 -0.884
H -1.878 -1.334 -1.080
H -0.771 -1.132 1.123
H -0.967 0.969 2.128
H -0.264 1.275 -0.653
H 1.494 1.702 1.069
H 1.450 -0.016 1.528
H 3.075 -0.343 -0.340
H 2.407 1.073 -1.170
H 0.910 -1.551 -0.656
H 0.711 -0.526 -2.091

### C[C@H](O)C=O, C3H6O2

Rotational constants (GHz): 8.521, 4.281, 3.181

11
C[C@H](O)C=O C3H6O2
C 0.083 1.228 -0.376
C 0.004 -0.290 -0.402
O -1.302 -0.718 -0.673
C 0.482 -0.861 0.908
O -0.202 -1.603 1.572
H -0.258 1.622 -1.330
H -0.557 1.624 0.411
H 1.107 1.563 -0.208
H 0.690 -0.668 -1.172
H -1.537 -1.334 0.034
H 1.491 -0.564 1.236

### C[C@H](O)CC(F)F, C4H8F2O

Rotational constants (GHz): 4.842, 1.410, 1.351

15
C[C@H](O)CC(F)F C4H8F2O
C 0.372 1.857 -0.176
C -0.223 0.477 -0.373
O -1.580 0.431 0.066
C 0.510 -0.569 0.442
C -0.044 -1.950 0.231
F 0.644 -2.841 0.997
F 0.132 -2.329 -1.067
H 0.330 2.137 0.876
H 1.410 1.881 -0.505
H -0.180 2.600 -0.752
H -0.172 0.201 -1.430
H -2.086 1.061 -0.450
H 1.567 -0.587 0.174
H 0.424 -0.326 1.501
H -1.101 -2.042 0.465